## Conformers, computed (gas phase, atoms numbered as in the SMILES, hydrogens last, ±0.1 kcal/mol)

### CSCCC(C)C

conformer  shape                                                   relative energy (kcal/mol)
1          C1-S2-C3-C4 -64°; S2-C3-C4-C5 -57°; C3-C4-C5-C6 179°    0.00
2          C1-S2-C3-C4 -176°; S2-C3-C4-C5 -58°; C3-C4-C5-C6 -180°  0.12
3          C1-S2-C3-C4 -72°; S2-C3-C4-C5 176°; C3-C4-C5-C6 62°     0.27
4          C1-S2-C3-C4 70°; S2-C3-C4-C5 173°; C3-C4-C5-C6 62°      0.33
5          C1-S2-C3-C4 -180°; S2-C3-C4-C5 -175°; C3-C4-C5-C6 174°  0.39

### O=C(c1ccccc1)c1ccsc1

conformer  shape                                relative energy (kcal/mol)
1          O1-C2-C3-C4 146°; O1-C2-C9-C10 -18°  0.00
2          O1-C2-C3-C4 30°; O1-C2-C9-C10 -156°  0.60

### CC(C)(C)CC(=O)[C@@H](O)Cl

conformer  shape                                                                                                    relative energy (kcal/mol)
1          C1-C2-C5-C6 175°; C2-C5-C6-O7 79°; C5-C6-C8-O9 165°; C6-C8-O9-H23 22°; hydrogen bond O9-H···O7 2.03 Å    0.00
2          C1-C2-C5-C6 -56°; C2-C5-C6-O7 -20°; C5-C6-C8-O9 162°; C6-C8-O9-H23 23°; hydrogen bond O9-H···O7 2.03 Å   0.36
3          C1-C2-C5-C6 166°; C2-C5-C6-O7 -106°; C5-C6-C8-O9 136°; C6-C8-O9-H23 37°; hydrogen bond O9-H···O7 2.16 Å  3.90
4          C1-C2-C5-C6 176°; C2-C5-C6-O7 15°; C5-C6-C8-O9 -43°; C6-C8-O9-H23 63°                                    4.84
5          C1-C2-C5-C6 -175°; C2-C5-C6-O7 -62°; C5-C6-C8-O9 -54°; C6-C8-O9-H23 57°                                  5.45

### O=S(=O)(C#COB(O)c1ccsn1)N[C@@H]1CC[C@@H]2C[C@@H]21

conformer  shape                                                                                          relative energy (kcal/mol)
1          C5-O6-B7-O8 -1°; O6-B7-O8-H21 179°; O6-B7-C9-C10 1°; O1-S2-N14-C15 177°; S2-N14-C15-C16 -159°  0.00
2          C5-O6-B7-O8 -1°; O6-B7-O8-H21 180°; O6-B7-C9-C10 1°; O1-S2-N14-C15 -51°; S2-N14-C15-C16 -157°  1.16
3          C5-O6-B7-O8 0°; O6-B7-O8-H21 180°; O6-B7-C9-C10 0°; O1-S2-N14-C15 50°; S2-N14-C15-C16 -87°     1.52
4          C5-O6-B7-O8 0°; O6-B7-O8-H21 180°; O6-B7-C9-C10 0°; O1-S2-N14-C15 49°; S2-N14-C15-C16 -87°     1.61
5          C5-O6-B7-O8 0°; O6-B7-O8-H21 180°; O6-B7-C9-C10 1°; O1-S2-N14-C15 -156°; S2-N14-C15-C16 -159°  2.40

### O=S(=O)(C#COB(O)c1ccsn1)N[C@@H]1CC[C@H]2C[C@H]21

conformer  shape                                                                                                                              relative energy (kcal/mol)
1          C5-O6-B7-O8 176°; O6-B7-O8-H21 -179°; O6-B7-C9-C10 -5°; O1-S2-N14-C15 -57°; S2-N14-C15-C16 -166°; hydrogen bond O8-H···N13 2.26 Å  0.00
2          C5-O6-B7-O8 0°; O6-B7-O8-H21 180°; O6-B7-C9-C10 1°; O1-S2-N14-C15 51°; S2-N14-C15-C16 -142°                                        0.95
3          C5-O6-B7-O8 2°; O6-B7-O8-H21 1°; O6-B7-C9-C10 -179°; O1-S2-N14-C15 50°; S2-N14-C15-C16 -143°                                       2.27
4          C5-O6-B7-O8 0°; O6-B7-O8-H21 0°; O6-B7-C9-C10 -178°; O1-S2-N14-C15 -44°; S2-N14-C15-C16 -95°                                       2.46
5          C5-O6-B7-O8 180°; O6-B7-O8-H21 0°; O6-B7-C9-C10 180°; O1-S2-N14-C15 51°; S2-N14-C15-C16 -143°                                      4.71

### N#CCNC(=S)N[N+](=O)[O-]

conformer  shape                                                                                               relative energy (kcal/mol)
1          C2-C3-N4-C5 -179°; C3-N4-C5-S6 0°; N4-C5-N7-N8 -2°; C5-N7-N8-O9 2°; hydrogen bond N4-H···O9 1.89 Å  0.00
2          C2-C3-N4-C5 80°; C3-N4-C5-S6 3°; N4-C5-N7-N8 6°; C5-N7-N8-O9 176°; hydrogen bond N4-H···O10 1.87 Å  0.15
3          C2-C3-N4-C5 131°; C3-N4-C5-S6 -166°; N4-C5-N7-N8 68°; C5-N7-N8-O9 151°                              6.25